Computed acidities of C=C(C)C(N)C(=O)NCCO (gas phase, 298.15 K, ±0.02 eV)

ion formed: atom | deprotonation enthalpy (eV)
- C=C(C)C(N)C(=O)[N-]CCO: N | 15.097
- C=C(C)[C-](N)C(=O)NCCO: C | 15.541
- C=C(C)C(N)C(=O)NCC[O-]: O | 15.690
- C=C(C)C([NH-])C(=O)NCCO: N | 16.066